Conformers (calculated, gas phase, atoms numbered as in the SMILES, hydrogens last, machine-learned potential, ±0.004 eV):

**N#C[C@@H]1CCCC[C@H]2N[C@@H]12**

conformer,shape,relative energy (eV)
1,differs in other angles,0.000
2,differs in other angles,0.081
3,differs in other angles,0.120
4,differs in other angles,0.210
5,differs in other angles,0.247

**N#C[C@@H]1CCCC[C@H]2N[C@H]12**

conformer,shape,relative energy (eV)
1,differs in other angles,0.000
2,differs in other angles,0.059
3,differs in other angles,0.064